Molecules relaxed and distorted, computed positions (Å). Atoms in the order of the SMILES, hydrogens last

**CC(=O)N/C(=C\c1cccs1)C1CC1**

3.232 eV higher:
C1: at (1.407, -2.030, -2.268)
C2: at (0.084, -1.617, -1.666)
O3: at (-0.957, -2.155, -1.980)
N4: at (0.186, -0.623, -0.725)
C5: at (-0.848, -0.018, 0.005)
C6: at (-0.566, 0.648, 1.143)
C7: at (0.747, 0.761, 1.767)
C8: at (1.786, -0.138, 1.857)
C9: at (2.632, 0.534, 2.521)
C10: at (2.704, 1.639, 3.027)
S11: at (1.162, 2.228, 2.579)
C12: at (-2.210, -0.056, -0.580)
C13: at (-3.157, 1.089, -0.388)
C14: at (-2.521, 0.858, -1.733)
H15: at (1.266, -2.175, -3.336)
H16: at (1.698, -2.987, -1.837)
H17: at (2.203, -1.308, -2.101)
H18: at (1.118, -0.337, -0.472)
H19: at (-1.380, 1.176, 1.618)
H20: at (1.727, -1.146, 1.475)
H21: at (3.806, -0.196, 2.759)
H22: at (3.376, 2.255, 3.598)
H23: at (-2.643, -1.042, -0.654)
H24: at (-2.823, 1.949, 0.172)
H25: at (-4.201, 0.849, -0.271)
H26: at (-3.124, 0.462, -2.535)
H27: at (-1.748, 1.550, -2.032)

Relaxed:
C1: at (1.407, -2.030, -2.268)
C2: at (0.084, -1.617, -1.666)
O3: at (-0.957, -2.155, -1.980)
N4: at (0.186, -0.623, -0.725)
C5: at (-0.848, -0.018, 0.005)
C6: at (-0.566, 0.648, 1.143)
C7: at (0.747, 0.761, 1.767)
C8: at (1.786, -0.138, 1.857)
C9: at (2.903, 0.366, 2.576)
C10: at (2.704, 1.639, 3.027)
S11: at (1.162, 2.228, 2.579)
C12: at (-2.210, -0.056, -0.580)
C13: at (-3.157, 1.089, -0.388)
C14: at (-2.521, 0.858, -1.733)
H15: at (1.266, -2.175, -3.336)
H16: at (1.698, -2.987, -1.837)
H17: at (2.203, -1.308, -2.101)
H18: at (1.118, -0.337, -0.472)
H19: at (-1.380, 1.176, 1.618)
H20: at (1.727, -1.146, 1.475)
H21: at (3.806, -0.196, 2.759)
H22: at (3.376, 2.255, 3.598)
H23: at (-2.643, -1.042, -0.654)
H24: at (-2.823, 1.949, 0.172)
H25: at (-4.201, 0.849, -0.271)
H26: at (-3.124, 0.462, -2.535)
H27: at (-1.748, 1.550, -2.032)

**FCC(=S)OCc1ccc(Cl)cc1**

3.619 eV higher:
F1: at (-1.813, -0.810, 3.608)
C2: at (-1.328, 0.349, 3.230)
C3: at (-0.034, 0.477, 2.367)
S4: at (0.669, 1.752, 2.047)
O5: at (0.106, -0.890, 1.787)
C6: at (1.156, -0.862, 0.815)
C7: at (0.691, -0.440, -0.369)
C8: at (-0.438, -0.935, -1.252)
C9: at (-0.985, -0.621, -2.452)
C10: at (-0.149, 0.370, -3.056)
Cl11: at (-0.780, 0.887, -4.585)
C12: at (0.984, 0.861, -2.545)
C13: at (1.425, 0.494, -1.247)
H14: at (-0.981, 0.982, 4.173)
H15: at (-2.078, 1.038, 2.845)
H16: at (1.302, -2.051, 0.854)
H17: at (1.954, -0.369, 1.236)
H18: at (-1.033, -1.665, -0.532)
H19: at (-1.849, -1.004, -2.918)
H20: at (1.521, 1.641, -3.115)
H21: at (2.365, 0.873, -0.889)

Relaxed:
F1: at (-1.812, -0.802, 3.538)
C2: at (-1.329, 0.453, 3.257)
C3: at (-0.132, 0.417, 2.335)
S4: at (0.764, 1.753, 2.089)
O5: at (0.021, -0.775, 1.789)
C6: at (1.067, -0.949, 0.808)
C7: at (0.624, -0.474, -0.544)
C8: at (-0.542, -0.986, -1.112)
C9: at (-0.960, -0.568, -2.367)
C10: at (-0.194, 0.361, -3.059)
Cl11: at (-0.706, 0.883, -4.628)
C12: at (0.972, 0.880, -2.514)
C13: at (1.371, 0.463, -1.250)
H14: at (-1.045, 0.943, 4.185)
H15: at (-2.117, 1.028, 2.770)
H16: at (1.239, -2.022, 0.814)
H17: at (1.961, -0.424, 1.139)
H18: at (-1.131, -1.711, -0.565)
H19: at (-1.864, -0.958, -2.812)
H20: at (1.548, 1.607, -3.068)
H21: at (2.263, 0.881, -0.804)

**C=C[C@H](C#N)N/C=C\C(N)=O**

Relaxed:
C1: at (-3.243, -0.050, 1.587)
C2: at (-2.550, -0.501, 0.547)
C3: at (-1.156, -1.065, 0.615)
C4: at (-0.658, -1.128, 2.007)
N5: at (-0.248, -1.173, 3.088)
N6: at (-0.275, -0.310, -0.244)
C7: at (0.889, -0.851, -0.691)
C8: at (1.937, -0.153, -1.185)
C9: at (1.942, 1.307, -1.200)
N10: at (3.064, 1.895, -1.703)
O11: at (0.999, 1.990, -0.803)
H12: at (-4.237, 0.348, 1.451)
H13: at (-2.839, -0.067, 2.590)
H14: at (-2.957, -0.470, -0.456)
H15: at (-1.174, -2.094, 0.243)
H16: at (-0.260, 0.703, -0.162)
H17: at (0.933, -1.933, -0.662)
H18: at (2.788, -0.698, -1.565)
H19: at (3.896, 1.359, -1.859)
H20: at (3.146, 2.890, -1.599)

5.175 eV higher:
C1: at (-3.073, -0.132, 1.629)
C2: at (-2.684, -0.523, 0.558)
C3: at (-1.150, -1.104, 0.670)
C4: at (-0.762, -1.162, 1.995)
N5: at (-0.157, -1.175, 2.947)
N6: at (-0.311, -0.298, -0.239)
C7: at (0.943, -0.825, -0.645)
C8: at (1.932, -0.183, -1.191)
C9: at (1.876, 1.227, -1.083)
N10: at (3.031, 2.033, -1.872)
O11: at (0.959, 1.945, -0.679)
H12: at (-4.104, 0.312, 1.383)
H13: at (-2.708, -0.047, 2.605)
H14: at (-2.975, -0.384, -0.532)
H15: at (-1.114, -2.120, 0.340)
H16: at (-0.235, 0.749, -0.189)
H17: at (0.839, -2.121, -0.585)
H18: at (2.818, -0.615, -1.481)
H19: at (3.791, 1.353, -1.816)
H20: at (3.105, 2.767, -1.548)

**NC[C@H](N)Br**

5.905 eV higher:
N1: at (-0.085, -1.371, -0.527)
C2: at (-0.388, -0.607, 0.520)
C3: at (0.075, 0.908, 0.558)
N4: at (-0.319, 1.346, -1.082)
Br5: at (2.036, 1.067, 0.716)
H6: at (-0.329, -2.216, -0.300)
H7: at (1.118, -1.356, -0.596)
H8: at (-1.573, -0.516, 0.699)
H9: at (-0.095, -0.957, 1.613)
H10: at (-0.247, 1.512, 1.080)
H11: at (-0.263, 0.538, -1.453)
H12: at (-0.039, 2.518, -1.160)

Relaxed:
N1: at (0.100, -1.423, -0.492)
C2: at (-0.377, -0.597, 0.609)
C3: at (0.008, 0.846, 0.368)
N4: at (-0.435, 1.299, -0.873)
Br5: at (2.054, 0.931, 0.589)
H6: at (-0.335, -2.333, -0.468)
H7: at (1.100, -1.558, -0.410)
H8: at (-1.467, -0.635, 0.616)
H9: at (-0.013, -0.900, 1.593)
H10: at (-0.297, 1.500, 1.176)
H11: at (-0.207, 0.640, -1.605)
H12: at (-0.132, 2.231, -1.103)

**CCC(=N)OC[C@H]1CO1**

0.317 eV higher:
C1: at (0.447, -1.981, -1.867)
C2: at (1.544, -1.014, -1.511)
C3: at (1.167, -0.147, -0.294)
N4: at (1.701, -0.167, 0.851)
O5: at (0.242, 0.701, -0.646)
C6: at (-0.237, 1.536, 0.438)
C7: at (-1.200, 0.788, 1.350)
C8: at (-2.287, 1.450, 1.969)
O9: at (-2.488, 0.553, 0.873)
H10: at (0.749, -2.595, -2.688)
H11: at (-0.436, -1.420, -2.089)
H12: at (0.226, -2.643, -1.046)
H13: at (2.501, -1.562, -1.249)
H14: at (1.828, -0.354, -2.328)
H15: at (2.446, -0.889, 0.886)
H16: at (-0.817, 2.325, -0.059)
H17: at (0.565, 1.920, 0.990)
H18: at (-0.757, -0.077, 1.846)
H19: at (-2.491, 2.518, 1.717)
H20: at (-2.725, 1.129, 2.915)

Relaxed:
C1: at (0.451, -1.984, -1.855)
C2: at (1.579, -1.019, -1.494)
C3: at (1.220, -0.169, -0.310)
N4: at (1.716, -0.196, 0.861)
O5: at (0.220, 0.677, -0.624)
C6: at (-0.257, 1.519, 0.430)
C7: at (-1.182, 0.781, 1.344)
C8: at (-2.317, 1.478, 1.946)
O9: at (-2.510, 0.584, 0.850)
H10: at (0.731, -2.590, -2.713)
H11: at (-0.456, -1.437, -2.098)
H12: at (0.233, -2.652, -1.022)
H13: at (2.492, -1.564, -1.264)
H14: at (1.784, -0.360, -2.338)
H15: at (2.458, -0.885, 0.901)
H16: at (-0.800, 2.317, -0.071)
H17: at (0.588, 1.918, 0.988)
H18: at (-0.762, -0.073, 1.858)
H19: at (-2.481, 2.524, 1.714)
H20: at (-2.706, 1.135, 2.895)

**C#CC/C(CCOC)=N/O**

0.335 eV higher:
C1: at (-1.952, -1.070, 3.208)
C2: at (-1.883, -0.709, 2.032)
C3: at (-1.808, -0.371, 0.615)
C4: at (-0.643, -0.978, -0.074)
C5: at (0.740, -0.651, 0.406)
C6: at (1.408, 0.404, -0.452)
O7: at (0.566, 1.553, -0.345)
C8: at (1.075, 2.618, -1.166)
N9: at (-0.925, -1.756, -1.044)
O10: at (0.278, -2.294, -1.610)
H11: at (-2.017, -1.327, 4.218)
H12: at (-1.706, 0.711, 0.523)
H13: at (-2.739, -0.649, 0.050)
H14: at (0.710, -0.342, 1.465)
H15: at (1.356, -1.607, 0.379)
H16: at (2.409, 0.596, -0.104)
H17: at (1.446, 0.038, -1.544)
H18: at (2.160, 2.826, -0.857)
H19: at (1.131, 2.343, -2.219)
H20: at (0.510, 3.495, -1.031)
H21: at (-0.073, -2.834, -2.285)

Relaxed:
C1: at (-1.952, -1.029, 3.177)
C2: at (-1.902, -0.722, 2.012)
C3: at (-1.818, -0.362, 0.596)
C4: at (-0.635, -1.004, -0.076)
C5: at (0.752, -0.681, 0.397)
C6: at (1.387, 0.400, -0.460)
O7: at (0.600, 1.568, -0.354)
C8: at (1.115, 2.607, -1.154)
N9: at (-0.911, -1.777, -1.054)
O10: at (0.261, -2.299, -1.639)
H11: at (-2.006, -1.298, 4.202)
H12: at (-1.715, 0.722, 0.508)
H13: at (-2.725, -0.667, 0.077)
H14: at (0.707, -0.342, 1.431)
H15: at (1.369, -1.576, 0.346)
H16: at (2.406, 0.602, -0.111)
H17: at (1.438, 0.073, -1.503)
H18: at (2.134, 2.868, -0.851)
H19: at (1.126, 2.322, -2.210)
H20: at (0.470, 3.471, -1.023)
H21: at (-0.100, -2.879, -2.313)

**O=C(O)CC[C@H](CF)C(=O)O**

Relaxed:
O1: at (0.267, 2.616, 0.465)
C2: at (0.673, 1.864, 1.313)
O3: at (1.642, 2.203, 2.184)
C4: at (0.172, 0.468, 1.563)
C5: at (-0.823, 0.012, 0.507)
C6: at (-0.176, -0.247, -0.860)
C7: at (-1.251, -0.497, -1.893)
F8: at (-0.669, -0.772, -3.120)
C9: at (0.783, -1.406, -0.753)
O10: at (1.977, -1.306, -0.659)
O11: at (0.147, -2.596, -0.709)
H12: at (1.906, 3.105, 1.964)
H13: at (1.037, -0.194, 1.627)
H14: at (-0.287, 0.467, 2.553)
H15: at (-1.318, -0.898, 0.846)
H16: at (-1.587, 0.781, 0.385)
H17: at (0.412, 0.619, -1.156)
H18: at (-1.868, 0.394, -2.009)
H19: at (-1.875, -1.347, -1.622)
H20: at (0.837, -3.267, -0.625)

1.362 eV higher:
O1: at (0.225, 2.602, 0.512)
C2: at (0.680, 1.800, 1.324)
O3: at (1.667, 2.211, 2.201)
C4: at (0.098, 0.485, 1.522)
C5: at (-0.760, 0.034, 0.501)
C6: at (-0.203, -0.180, -0.861)
C7: at (-1.172, -0.487, -1.858)
F8: at (-0.698, -0.731, -3.160)
C9: at (0.735, -1.412, -0.676)
O10: at (1.980, -1.323, -0.653)
O11: at (0.183, -2.613, -0.766)
H12: at (1.924, 3.153, 1.920)
H13: at (0.986, -0.211, 1.611)
H14: at (-0.351, 0.424, 2.530)
H15: at (-1.274, -0.917, 0.904)
H16: at (-1.569, 0.763, 0.391)
H17: at (0.436, 0.595, -1.130)
H18: at (-1.944, 0.332, -2.088)
H19: at (-1.878, -1.309, -1.642)
H20: at (0.835, -3.287, -0.586)